## Bond lengths and angles (computed, isolated molecules, atoms numbered as in the SMILES, hydrogens last)

### C(=N\C1CCNCC1)/[C@H]1CCC[C@H]2NCCCC[C@H]12

bond: length (Å)
C1=N2: 1.268
N2-C3: 1.453
C3-C4: 1.524
C4-C5: 1.527
C5-N6: 1.459
N6-C7: 1.459
C7-C8: 1.527
C1-C9: 1.496
C9-C10: 1.533
C10-C11: 1.522
C11-C12: 1.522
C12-C13: 1.522
C13-N14: 1.460
N14-C15: 1.462
C15-C16: 1.526
C16-C17: 1.528
C17-C18: 1.530
C18-C19: 1.532
C8-C3: 1.524
C19-C9: 1.539
C19-C13: 1.532

angle: value (degrees)
N2-C1-C9: 122.7
C1-N2-C3: 117.5
N2-C3-C4: 109.5
N2-C3-C8: 109.5
C4-C3-C8: 109.8
C3-C4-C5: 110.8
C4-C5-N6: 113.8
C5-N6-C7: 111.2
N6-C7-C8: 113.8
C7-C8-C3: 110.7
C1-C9-C10: 108.5
C1-C9-C19: 111.4
C10-C9-C19: 111.0
C9-C10-C11: 111.7

### C(=N\C1CCNCC1)/[C@H]1N[C@H]2CCCN[C@H]2CS1

bond: length (Å)
C1=N2: 1.269
N2-C3: 1.453
C3-C4: 1.523
C4-C5: 1.527
C5-N6: 1.459
N6-C7: 1.458
C7-C8: 1.527
C1-C9: 1.500
C9-N10: 1.445
N10-C11: 1.461
C11-C12: 1.525
C12-C13: 1.524
C13-C14: 1.523
C14-N15: 1.460
N15-C16: 1.462
C16-C17: 1.538
C17-S18: 1.801
C8-C3: 1.525
S18-C9: 1.853
C16-C11: 1.541

angle: value (degrees)
N2-C1-C9: 121.0
C1-N2-C3: 117.9
N2-C3-C4: 109.8
N2-C3-C8: 109.4
C4-C3-C8: 109.9
C3-C4-C5: 110.5
C4-C5-N6: 113.8
C5-N6-C7: 111.4
N6-C7-C8: 113.8
C7-C8-C3: 110.5
C1-C9-N10: 111.3
C1-C9-S18: 105.5
N10-C9-S18: 114.4
C9-N10-C11: 115.1

### C(=N/[C@H]1CCNCC[C@H]2CCC[C@H]21)/c1ccno1

bond: length (Å)
C1=N2: 1.273
N2-C3: 1.463
C3-C4: 1.532
C4-C5: 1.529
C5-N6: 1.457
N6-C7: 1.455
C7-C8: 1.527
C8-C9: 1.534
C9-C10: 1.533
C10-C11: 1.537
C11-C12: 1.546
C12-C13: 1.541
C1-C14: 1.469
C14:C15: 1.365
C15:C16: 1.416
C16:N17: 1.308
N17:O18: 1.383
C13-C3: 1.536
O18:C14: 1.353
C13-C9: 1.544

angle: value (degrees)
N2-C1-C14: 129.8
C1-N2-C3: 120.0
N2-C3-C4: 108.3
N2-C3-C13: 106.7
C4-C3-C13: 115.9
C3-C4-C5: 112.0
C4-C5-N6: 113.2
C5-N6-C7: 115.4
N6-C7-C8: 113.5
C7-C8-C9: 114.1
C8-C9-C10: 110.4
C8-C9-C13: 115.6
C10-C9-C13: 99.6
C9-C10-C11: 104.0

### C(=N/[C@H]1CCNCC[C@@H]2CCC[C@H]21)/c1ccno1

bond: length (Å)
C1=N2: 1.272
N2-C3: 1.460
C3-C4: 1.536
C4-C5: 1.530
C5-N6: 1.466
N6-C7: 1.462
C7-C8: 1.527
C8-C9: 1.530
C9-C10: 1.537
C10-C11: 1.527
C11-C12: 1.527
C12-C13: 1.541
C1-C14: 1.467
C14:C15: 1.362
C15:C16: 1.415
C16:N17: 1.308
N17:O18: 1.391
C13-C3: 1.529
O18:C14: 1.347
C13-C9: 1.548

angle: value (degrees)
N2-C1-C14: 131.6
C1-N2-C3: 122.3
N2-C3-C4: 106.2
N2-C3-C13: 108.5
C4-C3-C13: 114.4
C3-C4-C5: 117.1
C4-C5-N6: 114.6
C5-N6-C7: 116.7
N6-C7-C8: 114.2
C7-C8-C9: 116.0
C8-C9-C10: 110.9
C8-C9-C13: 112.6
C10-C9-C13: 104.9
C9-C10-C11: 104.0

### C(=N/[C@H]1CCNCCN1)/c1ccccc1

bond: length (Å)
C1=N2: 1.275
N2-C3: 1.455
C3-C4: 1.530
C4-C5: 1.520
C5-N6: 1.464
N6-C7: 1.462
C7-C8: 1.536
C8-N9: 1.460
C1-C10: 1.481
C10:C11: 1.398
C11:C12: 1.388
C12:C13: 1.391
C13:C14: 1.391
C14:C15: 1.390
N9-C3: 1.467
C15:C10: 1.398

angle: value (degrees)
N2-C1-C10: 131.0
C1-N2-C3: 120.4
N2-C3-C4: 109.3
N2-C3-N9: 110.1
C4-C3-N9: 113.2
C3-C4-C5: 116.0
C4-C5-N6: 112.7
C5-N6-C7: 112.1
N6-C7-C8: 111.9
C7-C8-N9: 116.6
C8-N9-C3: 117.2
C1-C10-C11: 117.2
C1-C10-C15: 123.6
C11-C10-C15: 119.2